Geometry and vibrations, calculated (gas phase, Å, at the energy minimum)

COCSC#CCC(=O)[C@]1(P(C)C)C[C@]2(C(C)=O)CCC[C@H]2[C@H]1N, C18H28NO3PS:

Harmonic vibrations (cm^-1): 9, 15, 31, 53, 63, 67, 85, 93, 102, 123, 126, 143, 160, 161, 168, 179, 193, 202, 208, 220, 233, 248, 249, 265, 268, 284, 288, 297, 311, 316, 341, 345, 369, 370, 393, 435, 449, 478, 490, 544, 550, 573, 594, 625, 632, 668, 673, 685, 695, 713, 724, 782, 796, 812, 833, 838, 868, 890, 895, 907, 919, 940, 941, 963, 969, 980, 985, 999, 1002, 1008, 1041, 1056, 1064, 1091, 1117, 1142, 1146, 1151, 1171, 1181, 1186, 1199, 1201, 1216, 1225, 1229, 1239, 1260, 1277, 1287, 1310, 1312, 1314, 1315, 1331, 1336, 1339, 1344, 1349, 1376, 1388, 1408, 1456, 1458, 1460, 1464, 1473, 1478, 1485, 1487, 1488, 1491, 1492, 1498, 1498, 1503, 1515, 1516, 1675, 1731, 1753, 2254, 2958, 3024, 3024, 3026, 3029, 3034, 3040, 3041, 3045, 3066, 3075, 3092, 3095, 3097, 3102, 3105, 3109, 3113, 3114, 3117, 3124, 3134, 3136, 3154, 3157, 3167, 3512, 3600
Zero-point energy: 11.896 eV
Entropy at 298.15 K (vibrations below 60 cm^-1 counted as 60): 738.6 J/(mol K)
Rotational constants (GHz): 0.447, 0.101, 0.099

52
COCSC#CCC(=O)[C@]1(P(C)C)C[C@]2(C(C)=O)CCC[C@H]2[C@H]1N
C -1.654 -1.986 -1.270
C 1.653 0.510 -0.083
H 3.860 2.589 -1.191
H -5.080 -0.685 3.690
C 0.668 3.612 -1.838
H -1.838 1.467 -2.627
C -0.468 -1.598 3.042
C -0.560 -0.168 1.032
C 2.219 1.054 -2.488
H -2.056 -2.007 -0.257
H -1.697 -2.992 -1.690
H 2.999 -0.913 -2.477
S -2.063 -3.504 4.528
C 0.529 2.355 -0.994
H 3.896 0.215 -3.496
N -1.033 0.907 -2.384
O -4.550 -2.628 3.803
C -4.181 -1.278 3.556
H 0.174 -2.887 0.737
H 1.817 0.933 0.911
H -3.210 -3.402 2.439
H -1.433 1.569 -0.481
H -3.795 -1.153 2.542
H 1.219 -1.077 1.896
H 0.407 3.427 -2.877
C -1.124 -2.399 3.670
H -2.245 -1.316 -1.885
H -0.326 1.064 -3.089
C 3.392 0.103 -2.540
O 1.659 1.384 -3.513
C -3.564 -3.536 3.464
H 1.801 -2.530 0.111
P 0.098 -1.462 -1.322
O -1.760 -0.038 1.152
H 0.527 2.689 0.053
H 2.843 3.025 0.181
H 2.331 -0.338 -0.190
H 0.772 -3.678 -0.723
C -0.558 1.284 -1.059
H 0.044 4.424 -1.467
H -3.980 -4.531 3.601
H -3.416 -0.951 4.261
H 0.519 0.245 2.811
C 2.187 3.939 -1.704
C 1.860 1.617 -1.112
H 4.091 0.252 -1.719
H 2.643 3.992 -2.692
C 2.833 2.787 -0.885
C 0.768 -2.740 -0.166
C 0.150 0.106 -0.269
H 2.358 4.898 -1.220
C 0.275 -0.649 2.228

COCSC#CCC(=O)[C@]1(P(C)C)C[C@]2(C(C)=O)CCC[C@@H]2[C@H]1N, C18H28NO3PS:

Harmonic vibrations (cm^-1): 11, 15, 31, 55, 60, 71, 76, 92, 106, 110, 129, 145, 150, 161, 166, 185, 191, 202, 216, 220, 226, 235, 254, 277, 280, 291, 298, 313, 330, 334, 345, 360, 376, 377, 423, 434, 438, 476, 477, 522, 543, 563, 573, 598, 624, 634, 655, 674, 696, 726, 755, 788, 806, 844, 850, 865, 869, 886, 894, 920, 930, 935, 941, 955, 978, 982, 983, 988, 997, 1023, 1033, 1053, 1067, 1096, 1108, 1119, 1135, 1144, 1147, 1173, 1183, 1189, 1209, 1210, 1226, 1226, 1243, 1263, 1292, 1303, 1312, 1314, 1319, 1329, 1330, 1334, 1340, 1346, 1350, 1360, 1372, 1391, 1416, 1457, 1464, 1465, 1474, 1477, 1486, 1487, 1488, 1490, 1494, 1497, 1498, 1506, 1514, 1516, 1656, 1736, 1754, 2258, 3000, 3023, 3026, 3031, 3032, 3032, 3034, 3034, 3039, 3044, 3047, 3081, 3085, 3095, 3100, 3100, 3108, 3111, 3118, 3123, 3128, 3136, 3145, 3150, 3153, 3158, 3506, 3610
Zero-point energy: 11.892 eV
Entropy at 298.15 K (vibrations below 60 cm^-1 counted as 60): 738.8 J/(mol K)
Rotational constants (GHz): 0.381, 0.101, 0.100

52
COCSC#CCC(=O)[C@]1(P(C)C)C[C@]2(C(C)=O)CCC[C@@H]2[C@H]1N
H 2.786 0.713 -0.021
C 1.444 4.817 -3.843
H -0.185 2.764 -4.505
C -0.024 -0.055 0.459
H 0.781 -3.040 3.591
H 1.313 -1.514 -0.544
H -1.014 -1.800 2.633
H 1.390 2.625 1.190
H -2.655 -3.438 2.078
H -0.500 -3.800 -1.031
P 1.246 0.227 1.829
O 1.430 3.987 -4.948
H 1.961 5.729 -4.129
H -3.466 -2.003 1.460
O 2.092 -3.082 1.052
C -0.991 2.215 -0.383
H 1.361 2.252 -3.802
C -0.545 4.172 -2.134
C 0.890 2.701 -4.679
C 0.027 1.082 -0.530
H 1.350 -4.585 2.952
H -2.128 1.396 1.900
N -1.942 0.444 2.176
C -0.926 -3.639 -0.041
H -0.826 -4.573 0.516
H -0.322 -1.413 -1.170
H 1.083 2.096 -5.560
H 3.078 -0.894 0.699
S -0.211 5.377 -3.263
H 1.923 4.352 -2.978
H 1.998 2.276 2.812
C 0.646 -3.773 2.794
C -1.294 -1.824 1.580
C 0.275 -1.387 -0.254
C -0.764 3.295 -1.329
C -1.410 -0.369 1.097
O 0.854 1.106 -1.417
H -1.987 1.784 -0.523
C 0.958 -3.096 1.481
C 1.204 2.050 2.099
C -2.393 -3.213 -0.047
H -0.954 2.585 0.643
H 3.595 0.561 1.557
H -2.144 -0.340 0.284
C -0.198 -2.489 0.700
H -2.556 -2.443 -0.805
H -0.377 -4.141 2.846
C -2.579 -2.626 1.351
C 2.825 0.143 0.908
H -1.310 0.456 2.966
H 0.264 2.367 2.546
H -3.072 -4.035 -0.265

COCSC(=O)[C@H]1[C@H](Cl)C[C@H](F)[C@]1(C=O)OC(=O)c1conc1C, C14H15ClFNO6S:

Harmonic vibrations (cm^-1): 14, 26, 26, 36, 45, 56, 60, 70, 95, 106, 113, 125, 141, 144, 160, 181, 196, 204, 212, 227, 256, 276, 280, 309, 332, 343, 383, 390, 398, 426, 460, 481, 509, 528, 538, 605, 618, 655, 675, 682, 692, 693, 776, 784, 831, 859, 870, 881, 893, 899, 928, 934, 956, 980, 1020, 1027, 1034, 1051, 1062, 1071, 1093, 1124, 1137, 1154, 1169, 1174, 1184, 1184, 1223, 1225, 1253, 1280, 1300, 1318, 1319, 1341, 1342, 1345, 1348, 1382, 1397, 1406, 1418, 1452, 1459, 1471, 1483, 1486, 1494, 1500, 1516, 1542, 1634, 1737, 1777, 1785, 3004, 3009, 3029, 3063, 3066, 3077, 3090, 3127, 3136, 3147, 3150, 3158, 3158, 3161, 3275
Zero-point energy: 7.794 eV
Entropy at 298.15 K (vibrations below 60 cm^-1 counted as 60): 702.5 J/(mol K)
Rotational constants (GHz): 0.301, 0.128, 0.105

39
COCSC(=O)[C@H]1[C@H](Cl)C[C@H](F)[C@]1(C=O)OC(=O)c1conc1C
C 2.964 1.298 1.015
C 2.129 1.198 -0.174
Cl -2.100 -2.979 -2.023
C -1.300 -1.391 -2.095
N 4.604 1.965 2.407
C -0.098 -1.361 -3.052
H -0.158 -1.817 -0.323
C -0.369 1.408 -1.572
H 2.155 -0.126 2.533
O -2.339 0.557 0.097
C 0.291 0.097 -1.138
F 1.963 -1.412 -1.854
C -1.770 -0.498 0.240
O -0.781 1.562 -2.693
H -3.425 -1.062 3.416
C 0.991 -0.552 -2.349
H -2.063 -0.681 -2.402
O -4.680 -1.003 1.778
C 4.102 2.140 1.214
O 2.284 1.827 -1.192
H -0.374 -0.915 -4.003
H 3.984 3.857 -0.032
H 0.281 -2.366 -3.226
H -5.202 -2.541 3.066
C 2.849 0.621 2.188
C -0.724 -0.980 -0.740
H -6.131 -2.386 1.556
C 4.715 3.111 0.269
H 5.562 3.597 0.745
H 1.486 0.178 -2.980
O 3.802 0.993 3.031
S -2.056 -1.619 1.574
O 1.126 0.307 -0.003
C -3.452 -0.750 2.368
C -5.141 -2.324 1.996
H 5.045 2.599 -0.633
H -4.484 -3.052 1.516
H -3.252 0.313 2.272
H -0.435 2.186 -0.799